Computed acidities (isolated molecules, 298.15 K, ±2 kJ/mol)

NCCC#CCC(N)=O

| ion formed | atom | deprotonation enthalpy (kJ/mol) |
| --- | --- | --- |
| NCCC#C[CH-]C(N)=O | C | 1496 |
| [NH-]C(=O)CC#CCCN | N | 1515 |

N#CCC(=O)NCCl

| ion formed | atom | deprotonation enthalpy (kJ/mol) |
| --- | --- | --- |
| N#C[CH-]C(=O)NCCl | C | 1399 |
| N#CCC(=O)[N-]CCl | N | 1410 |